**Tautomeric equilibria, calculated (isolated molecules, 298.15 K, ±2 kJ/mol)**

tautomer A	tautomer B	ΔH (A to B) (kJ/mol)	ΔG (A to B) (kJ/mol)	B at equilibrium (%)
C#CC(CC(=O)O)C(=O)NC	C#CC(C=C(O)O)=C(O)NC	155.7	161.1	<1
C#CC(CC(=O)O)C(=O)NC	C#CC(C=C(O)O)C(O)=NC	160.3	163.9	<1
C#CC(CC(=O)O)C(=O)NC	C#CC(C=C(O)O)C(=O)NC	81.6	83.9	<1
C#CC(CC(=O)O)C(=O)NC	C#CC(CC(=O)O)=C(O)NC	67.3	69.1	<1
C#CC(CC(C)=O)C(=O)NCC(F)(F)F	C#CC(C=C(C)O)=C(O)NCC(F)(F)F	98.5	101.0	<1
C#CC(CC(C)=O)C(=O)NCC(F)(F)F	C#CC(CC(=C)O)=C(O)NCC(F)(F)F	119.3	123.6	<1
C#CC(CC(C)=O)C(=O)NCC(F)(F)F	C#CC(CC(C)=O)=C(O)NCC(F)(F)F	57.3	60.6	<1
C#CC(CC(C)=O)C(=O)NCC(F)(F)F	C#CC(CC(=C)O)C(O)=NCC(F)(F)F	113.1	117.6	<1
C#CC(CCO)C(=O)NCC(C)=O	C#CC(CCO)C(=O)NC=C(C)O	32.5	36.9	<1
C#CC(CCO)C(=O)NCC(C)=O	C#CC(CCO)=C(O)NC=C(C)O	107.4	110.7	<1
C#CC(CCO)C(=O)NCC(C)=O	C#CC(CCO)C(=O)NCC(=C)O	50.1	54.7	<1
C#CC(CCO)C(=O)NCC(C)=O	C#CC(CCO)C(O)=NC=C(C)O	82.1	86.1	<1